**Calculated reaction energies (gas phase, 298.15 K, ±0.7 kcal/mol)**

reaction: type, heat of reaction (kcal/mol)
- CN (methylamine) + Cc1ccc2nc[nH]c2c1 = NCc1ccc2nc[nH]c2c1 + C (methane): reverse of the exchange of groups with methane, -4.5
- NCc1ccc2nc[nH]c2c1Cl + Cl (hydrogen chloride) = NCc1ccc2nc[nH]c2c1 + ClCl (chlorine): reverse of the chlorination of the aromatic ring, 30.3
- NCc1cc2[nH]cnc2cc1Cl + Cl (hydrogen chloride) = NCc1ccc2nc[nH]c2c1 + ClCl (chlorine): reverse of the chlorination of the aromatic ring, 29.5
- NCc1cc([N+](=O)[O-])c2nc[nH]c2c1 + O (water) = NCc1ccc2nc[nH]c2c1 + O[N+](=O)[O-] (nitric acid): reverse of the nitration of the aromatic ring with nitric acid, 26.3
- NCc1ccc2nc([N+](=O)[O-])[nH]c2c1 + O (water) = NCc1ccc2nc[nH]c2c1 + O[N+](=O)[O-] (nitric acid): reverse of the nitration of the aromatic ring with nitric acid, 26.3
- NC(Cl)c1ccc2nc[nH]c2c1 + Cl (hydrogen chloride) = NCc1ccc2nc[nH]c2c1 + ClCl (chlorine): reverse of the chlorination of a saturated carbon, 34.1